Enthalpies of isomers, computed (isolated molecules, 298.15 K, from a machine-learned potential, ±0.2 kcal/mol)

C11H15N7O5S

{"isomer": "C=CSc1nnc(OC)n1[C@H](OC(=O)c1ncon1)O[C@H](C)NN", "delta_h_relative_to_the_lowest_isomer_listed_kcal_per_mol": 0.0}
{"isomer": "C=CSc1nnc(OC)n1[C@H](OC(=O)c1ncon1)O[C@@H](C)NN", "delta_h_relative_to_the_lowest_isomer_listed_kcal_per_mol": 0.2}

C8H17NSi

{"isomer": "C=C(/C=C/[Si](C)(C)C)CN", "delta_h_relative_to_the_lowest_isomer_listed_kcal_per_mol": 0.0}
{"isomer": "C=C(/C=C\\[Si](C)(C)C)CN", "delta_h_relative_to_the_lowest_isomer_listed_kcal_per_mol": 3.4}

C8H12OS

{"isomer": "C#C[C@H]1CC[C@H](S)[C@@H](O)C1", "delta_h_relative_to_the_lowest_isomer_listed_kcal_per_mol": 0.0}
{"isomer": "C#C[C@H]1CC[C@H](S)[C@H](O)C1", "delta_h_relative_to_the_lowest_isomer_listed_kcal_per_mol": 0.3}
{"isomer": "C#C[C@H]1CC[C@@H](S)[C@@H](O)C1", "delta_h_relative_to_the_lowest_isomer_listed_kcal_per_mol": 1.4}

C13H20N2OS2

{"isomer": "CC(=O)[C@H]1CSCC[C@H](CCCc2cnns2)C1", "delta_h_relative_to_the_lowest_isomer_listed_kcal_per_mol": 0.0}
{"isomer": "CC(=O)[C@H]1CSCC[C@@H](CCCc2cnns2)C1", "delta_h_relative_to_the_lowest_isomer_listed_kcal_per_mol": 3.3}